# Conformers, computed (isolated molecules, atoms numbered as in the SMILES, hydrogens last, machine-learned potential, ±0.4 kJ/mol)

## C=CO[C@H](/C=C\C(=O)O)B(O)O

| conformer | shape | energy above the lowest (kJ/mol) |
| --- | --- | --- |
| 1 | C1-C2-O3-C4 164°; C2-O3-C4-C5 -70°; O3-C4-C5-C6 156°; C5-C6-C7-O8 17°; C6-C7-O9-H19 -179°; hydrogen bond O11-H···O8 1.89 Å | 0.00 |
| 2 | C1-C2-O3-C4 168°; C2-O3-C4-C5 -176°; O3-C4-C5-C6 153°; C5-C6-C7-O8 16°; C6-C7-O9-H19 -179°; hydrogen bond O11-H···O8 1.84 Å | 7.56 |
| 3 | C1-C2-O3-C4 0°; C2-O3-C4-C5 -74°; O3-C4-C5-C6 160°; C5-C6-C7-O8 166°; C6-C7-O9-H19 179° | 8.89 |
| 4 | C1-C2-O3-C4 1°; C2-O3-C4-C5 -72°; O3-C4-C5-C6 -64°; C5-C6-C7-O8 -11°; C6-C7-O9-H19 179° | 13.53 |

## C=CO[C@H](/C=C/C(=O)O)C(C)=O

| conformer | shape | energy above the lowest (kJ/mol) |
| --- | --- | --- |
| 1 | C1-C2-O3-C4 -3°; C2-O3-C4-C5 -168°; O3-C4-C5-C6 -164°; C5-C6-C7-O8 -1°; C6-C7-O9-H19 180° | 0.00 |
| 2 | C1-C2-O3-C4 -3°; C2-O3-C4-C5 -170°; O3-C4-C5-C6 147°; C5-C6-C7-O8 -2°; C6-C7-O9-H19 180° | 0.06 |
| 3 | C1-C2-O3-C4 -3°; C2-O3-C4-C5 -168°; O3-C4-C5-C6 -161°; C5-C6-C7-O8 -179°; C6-C7-O9-H19 -180° | 1.71 |
| 4 | C1-C2-O3-C4 1°; C2-O3-C4-C5 -73°; O3-C4-C5-C6 163°; C5-C6-C7-O8 -1°; C6-C7-O9-H19 180° | 3.95 |
| 5 | C1-C2-O3-C4 0°; C2-O3-C4-C5 -168°; O3-C4-C5-C6 -8°; C5-C6-C7-O8 -1°; C6-C7-O9-H19 -180° | 7.49 |

## C=CO[C@H](/C=C\C(=O)O)C(C)=O

| conformer | shape | energy above the lowest (kJ/mol) |
| --- | --- | --- |
| 1 | C1-C2-O3-C4 1°; C2-O3-C4-C5 -76°; O3-C4-C5-C6 162°; C5-C6-C7-O8 -7°; C6-C7-O9-H19 -180° | 0.00 |
| 2 | C1-C2-O3-C4 0°; C2-O3-C4-C5 -170°; O3-C4-C5-C6 142°; C5-C6-C7-O8 10°; C6-C7-O9-H19 180° | 2.68 |
| 3 | C1-C2-O3-C4 2°; C2-O3-C4-C5 -76°; O3-C4-C5-C6 149°; C5-C6-C7-O8 -132°; C6-C7-O9-H19 7°; hydrogen bond O9-H···O12 1.78 Å | 4.31 |
| 4 | C1-C2-O3-C4 -3°; C2-O3-C4-C5 -168°; O3-C4-C5-C6 144°; C5-C6-C7-O8 -7°; C6-C7-O9-H19 180° | 4.63 |
| 5 | C1-C2-O3-C4 1°; C2-O3-C4-C5 68°; O3-C4-C5-C6 163°; C5-C6-C7-O8 -6°; C6-C7-O9-H19 -180° | 5.47 |

## C=CO[C@H](/C=C/C(=O)O)[C@H]1CO1

| conformer | shape | energy above the lowest (kJ/mol) |
| --- | --- | --- |
| 1 | C1-C2-O3-C4 -6°; C2-O3-C4-C5 -161°; O3-C4-C5-C6 -3°; C5-C6-C7-O8 0°; C6-C7-O9-H19 180° | 0.00 |
| 2 | C1-C2-O3-C4 8°; C2-O3-C4-C5 -84°; O3-C4-C5-C6 -1°; C5-C6-C7-O8 -1°; C6-C7-O9-H19 -180° | 0.36 |
| 3 | C1-C2-O3-C4 -176°; C2-O3-C4-C5 -170°; O3-C4-C5-C6 -3°; C5-C6-C7-O8 1°; C6-C7-O9-H19 -180° | 1.44 |
| 4 | C1-C2-O3-C4 -6°; C2-O3-C4-C5 -161°; O3-C4-C5-C6 -3°; C5-C6-C7-O8 -180°; C6-C7-O9-H19 -180° | 2.20 |
| 5 | C1-C2-O3-C4 5°; C2-O3-C4-C5 -80°; O3-C4-C5-C6 -10°; C5-C6-C7-O8 -2°; C6-C7-O9-H19 -180° | 4.33 |

## C=CO[C@H](/C=C\C(=O)O)[C@H]1CO1

| conformer | shape | energy above the lowest (kJ/mol) |
| --- | --- | --- |
| 1 | C1-C2-O3-C4 0°; C2-O3-C4-C5 -77°; O3-C4-C5-C6 147°; C5-C6-C7-O8 6°; C6-C7-O9-H19 179° | 0.00 |
| 2 | C1-C2-O3-C4 -7°; C2-O3-C4-C5 -156°; O3-C4-C5-C6 155°; C5-C6-C7-O8 7°; C6-C7-O9-H19 -180° | 0.49 |
| 3 | C1-C2-O3-C4 -179°; C2-O3-C4-C5 -168°; O3-C4-C5-C6 144°; C5-C6-C7-O8 8°; C6-C7-O9-H19 180° | 4.11 |
| 4 | C1-C2-O3-C4 0°; C2-O3-C4-C5 -74°; O3-C4-C5-C6 154°; C5-C6-C7-O8 -173°; C6-C7-O9-H19 -179° | 7.88 |
| 5 | C1-C2-O3-C4 0°; C2-O3-C4-C5 -78°; O3-C4-C5-C6 144°; C5-C6-C7-O8 -179°; C6-C7-O9-H19 -178° | 8.13 |

## C=CO[C@H](/C=C\C(=O)O)c1ccc(F)cc1

| conformer | shape | energy above the lowest (kJ/mol) |
| --- | --- | --- |
| 1 | C1-C2-O3-C4 -3°; C2-O3-C4-C5 -165°; O3-C4-C5-C6 141°; C5-C6-C7-O8 11°; C6-C7-O9-H23 -180° | 0.00 |
| 2 | C1-C2-O3-C4 -1°; C2-O3-C4-C5 -77°; O3-C4-C5-C6 143°; C5-C6-C7-O8 7°; C6-C7-O9-H23 180° | 1.15 |
| 3 | C1-C2-O3-C4 -169°; C2-O3-C4-C5 -171°; O3-C4-C5-C6 143°; C5-C6-C7-O8 7°; C6-C7-O9-H23 -180° | 5.36 |
| 4 | C1-C2-O3-C4 164°; C2-O3-C4-C5 -73°; O3-C4-C5-C6 139°; C5-C6-C7-O8 9°; C6-C7-O9-H23 -179° | 7.81 |
| 5 | C1-C2-O3-C4 -5°; C2-O3-C4-C5 -166°; O3-C4-C5-C6 137°; C5-C6-C7-O8 -173°; C6-C7-O9-H23 -178° | 9.78 |